## Enthalpies of isomers (computed, gas phase, 298.15 K, machine-learned potential, ±0.008 eV)

### C6H12BrOP

isomer	ΔH relative to the lowest isomer listed (eV)
CP(C)(=O)C/C=C/CBr	0.000
CP(C)(=O)C/C=C\CBr	0.013

### C5H6N2O2

isomer	ΔH relative to the lowest isomer listed (eV)
N#CC[C@H]1C[C@@H]1[N+](=O)[O-]	0.000
N#CC[C@H]1C[C@H]1[N+](=O)[O-]	0.082

### C9H16O3

isomer	ΔH relative to the lowest isomer listed (eV)
COC(=O)[C@H]1CCC[C@H](OC)C1	0.000
COC(=O)[C@H]1CCC[C@@H](OC)C1	0.015